Computed conformers (isolated molecules, atoms numbered as in the SMILES, hydrogens last, from a machine-learned potential, ±0.1 kcal/mol):

**CS[C@@]1(Cl)C[C@H]1N[C@@](F)(c1nc(C(F)(F)F)cnc1O)C(C)(C)C**

| conformer | shape | relative energy (kcal/mol) |
| --- | --- | --- |
| 1 | C1-S2-C3-Cl4 67°; C5-C6-N7-C8 -93°; C6-N7-C8-F9 -54°; N7-C8-C10-N11 41°; N11-C12-C13-F14 -179° | 0.00 |
| 2 | C1-S2-C3-Cl4 -71°; C5-C6-N7-C8 167°; C6-N7-C8-F9 -58°; N7-C8-C10-N11 42°; N11-C12-C13-F14 59° | 0.25 |
| 3 | C1-S2-C3-Cl4 65°; C5-C6-N7-C8 -172°; C6-N7-C8-F9 -56°; N7-C8-C10-N11 41°; N11-C12-C13-F14 179° | 0.28 |

**CS[C@@]1(Cl)C[C@H]1N[C@](F)(c1nc(C(F)(F)F)cnc1O)C(C)(C)C**

| conformer | shape | relative energy (kcal/mol) |
| --- | --- | --- |
| 1 | C1-S2-C3-Cl4 64°; C5-C6-N7-C8 -81°; C6-N7-C8-F9 50°; N7-C8-C10-N11 148°; N11-C12-C13-F14 60°; hydrogen bond O20-H···N7 1.80 Å | 0.00 |
| 2 | C1-S2-C3-Cl4 -77°; C5-C6-N7-C8 -82°; C6-N7-C8-F9 51°; N7-C8-C10-N11 147°; N11-C12-C13-F14 -60°; hydrogen bond O20-H···N7 1.82 Å | 1.25 |
| 3 | C1-S2-C3-Cl4 -71°; C5-C6-N7-C8 -168°; C6-N7-C8-F9 68°; N7-C8-C10-N11 -43°; N11-C12-C13-F14 -42° | 2.71 |
| 4 | C1-S2-C3-Cl4 -78°; C5-C6-N7-C8 -75°; C6-N7-C8-F9 67°; N7-C8-C10-N11 -41°; N11-C12-C13-F14 60° | 2.85 |
| 5 | C1-S2-C3-Cl4 51°; C5-C6-N7-C8 154°; C6-N7-C8-F9 13°; N7-C8-C10-N11 148°; N11-C12-C13-F14 177°; hydrogen bond O20-H···N7 1.79 Å | 4.49 |

**CS[C@@]1(Cl)C[C@@H]2OCC[C@@]2(F)[C@@H]1C(N)=O**

| conformer | shape | relative energy (kcal/mol) |
| --- | --- | --- |
| 1 | C1-S2-C3-Cl4 62°; C10-C12-C13-N14 -26°; C12-C13-N14-H27 -173° | 0.00 |
| 2 | C1-S2-C3-Cl4 -56°; C10-C12-C13-N14 -173°; C12-C13-N14-H27 18° | 1.62 |
| 3 | C1-S2-C3-Cl4 70°; C10-C12-C13-N14 -125°; C12-C13-N14-H27 17° | 3.30 |
| 4 | C1-S2-C3-Cl4 -177°; C10-C12-C13-N14 -176°; C12-C13-N14-H27 172° | 3.69 |
| 5 | C1-S2-C3-Cl4 -177°; C10-C12-C13-N14 -28°; C12-C13-N14-H27 -19° | 4.44 |

**CS[C@@]1(Cl)C[C@@H]2OCC[C@@]2(F)[C@H]1C(N)=O**

| conformer | shape | relative energy (kcal/mol) |
| --- | --- | --- |
| 1 | C1-S2-C3-Cl4 -57°; C10-C12-C13-N14 -148°; C12-C13-N14-H27 -17° | 0.00 |
| 2 | C1-S2-C3-Cl4 -162°; C10-C12-C13-N14 -145°; C12-C13-N14-H27 -18° | 0.76 |
| 3 | C1-S2-C3-Cl4 63°; C10-C12-C13-N14 81°; C12-C13-N14-H27 176° | 1.79 |